## Calculated vibrations (isolated molecules, harmonic)

### BrC1(Br)CCC[C@H]2CCCC[C@H]2C[C@H]1Oc1nncc2snnc12, C16H20Br2N4OS

Harmonic vibrations (cm^-1): 21, 22, 32, 51, 71, 98, 107, 128, 144, 149, 163, 171, 193, 210, 228, 239, 261, 292, 296, 308, 338, 365, 394, 411, 422, 443, 479, 484, 487, 492, 507, 536, 568, 596, 615, 621, 635, 641, 697, 726, 751, 789, 791, 808, 829, 855, 875, 892, 900, 905, 919, 932, 947, 971, 988, 1006, 1015, 1034, 1056, 1070, 1084, 1094, 1097, 1107, 1121, 1127, 1140, 1161, 1175, 1197, 1224, 1230, 1248, 1270, 1281, 1289, 1293, 1296, 1304, 1320, 1334, 1339, 1348, 1360, 1369, 1374, 1377, 1382, 1385, 1389, 1393, 1403, 1412, 1422, 1426, 1454, 1474, 1483, 1492, 1492, 1495, 1498, 1506, 1511, 1554, 1602, 3007, 3014, 3020, 3022, 3023, 3026, 3034, 3035, 3050, 3057, 3060, 3062, 3069, 3074, 3080, 3080, 3094, 3109, 3120, 3210
Zero-point energy: 924 kJ/mol
Entropy at 298.15 K (vibrations below 60 cm^-1 counted as 60): 643.5 J/(mol K)
Rotational constants (GHz): 0.182, 0.127, 0.091

### BrC1(Br)CCC[C@H]2CCCC[C@H]2C[C@@H]1Oc1nncc2snnc12, C16H20Br2N4OS

Harmonic vibrations (cm^-1): 14, 26, 36, 52, 69, 101, 107, 117, 135, 150, 169, 186, 192, 208, 212, 241, 257, 271, 302, 324, 340, 347, 365, 369, 420, 448, 457, 492, 506, 510, 527, 553, 571, 590, 618, 629, 632, 659, 723, 743, 762, 781, 787, 790, 803, 820, 865, 878, 901, 908, 913, 926, 932, 971, 981, 1007, 1029, 1031, 1045, 1074, 1080, 1094, 1101, 1110, 1133, 1140, 1148, 1159, 1181, 1221, 1225, 1230, 1258, 1270, 1282, 1283, 1292, 1318, 1320, 1321, 1329, 1344, 1350, 1352, 1361, 1369, 1374, 1381, 1386, 1394, 1395, 1408, 1414, 1416, 1424, 1451, 1480, 1483, 1491, 1493, 1496, 1507, 1518, 1522, 1557, 1603, 3008, 3016, 3025, 3029, 3029, 3033, 3040, 3043, 3059, 3061, 3068, 3074, 3075, 3081, 3087, 3093, 3103, 3110, 3113, 3210
Zero-point energy: 925 kJ/mol
Entropy at 298.15 K (vibrations below 60 cm^-1 counted as 60): 645.0 J/(mol K)
Rotational constants (GHz): 0.195, 0.127, 0.094

### BrC1(Br)CCC[C@H]2CCCC[C@@H]2C[C@@H]1Oc1nncc2snnc12, C16H20Br2N4OS

Harmonic vibrations (cm^-1): 21, 28, 32, 50, 55, 102, 111, 123, 134, 148, 165, 169, 194, 208, 221, 235, 264, 278, 308, 319, 340, 354, 376, 401, 410, 438, 450, 475, 483, 491, 507, 525, 547, 554, 608, 622, 633, 641, 717, 748, 766, 789, 792, 814, 838, 859, 872, 883, 902, 916, 928, 944, 951, 962, 1007, 1010, 1026, 1038, 1058, 1078, 1081, 1096, 1104, 1111, 1120, 1129, 1145, 1161, 1168, 1195, 1228, 1231, 1240, 1259, 1281, 1288, 1297, 1305, 1320, 1320, 1328, 1341, 1347, 1350, 1367, 1371, 1376, 1379, 1386, 1389, 1391, 1392, 1400, 1411, 1424, 1455, 1477, 1482, 1486, 1489, 1494, 1498, 1507, 1514, 1554, 1603, 2974, 2999, 3004, 3009, 3017, 3017, 3023, 3040, 3046, 3058, 3060, 3063, 3065, 3067, 3074, 3079, 3090, 3103, 3110, 3209
Zero-point energy: 923 kJ/mol
Entropy at 298.15 K (vibrations below 60 cm^-1 counted as 60): 647.3 J/(mol K)
Rotational constants (GHz): 0.178, 0.129, 0.087